Computed bond dissociation enthalpies of CC(=O)Nc1cscc1C1CC1 (gas phase, 298.15 K, ±0.02 eV)

bond: radicals formed | bond dissociation enthalpy (eV)
C-N: acetyl radical (C[C]=O) + [NH]c1cscc1C1CC1 | 3.574
C-C: methyl radical ([CH3]) + O=[C]Nc1cscc1C1CC1 | 3.846
N-H: CC(=O)[N]c1cscc1C1CC1 + hydrogen atom ([H]) | 4.104
C-H: CC(=O)Nc1cscc1[C]1CC1 + hydrogen atom ([H]) | 4.223
C-H: [CH2]C(=O)Nc1cscc1C1CC1 + hydrogen atom ([H]) | 4.237
C-H: CC(=O)Nc1cscc1C1[CH]C1 + hydrogen atom ([H]) | 4.739
C-N: CC([NH])=O + [c]1cscc1C1CC1 | 4.887
C-C: CC(=O)Nc1[c]csc1 + [CH]1CC1 | 5.048
C-H: CC(=O)Nc1cs[c]c1C1CC1 + hydrogen atom ([H]) | 5.116
C-H: CC(=O)Nc1[c]scc1C1CC1 + hydrogen atom ([H]) | 5.139